## Calculated deprotonation enthalpies (gas phase, 298.15 K, ±0.02 eV)

### CS(=O)(=O)C(C#N)CCCO

ion formed: atom; deprotonation enthalpy (eV)
CS(=O)(=O)[C-](C#N)CCCO: C; 14.493
[CH2-]S(=O)(=O)C(C#N)CCCO: C; 15.130

### C#CCC(=O)N(C)CCO

C#C[CH-]C(=O)N(C)CCO: C; 15.148
C#CCC(=O)N(C)CC[O-]: O; 15.706
[C-]#CCC(=O)N(C)CCO: C; 15.708